Calculated conformers (isolated molecules, atoms numbered as in the SMILES, hydrogens last, from a machine-learned potential, ±0.004 eV):

C[C@@H](c1cncc(CO)c1)c1nc(N)sc1C(F)(F)F:

conformer,shape,ΔE (eV)
1,C1-C2-C3-C4 -121°; C6-C7-C8-O9 123°; C7-C8-O9-H29 -57°; C1-C2-C11-N12 -54°; N12-C13-N14-H31 -17°,0.000
2,C1-C2-C3-C4 -125°; C6-C7-C8-O9 130°; C7-C8-O9-H29 -58°; C1-C2-C11-N12 -56°; N12-C13-N14-H31 -155°,0.000
3,C1-C2-C3-C4 56°; C6-C7-C8-O9 -120°; C7-C8-O9-H29 56°; C1-C2-C11-N12 -51°; N12-C13-N14-H31 153°,0.018
4,C1-C2-C3-C4 -118°; C6-C7-C8-O9 62°; C7-C8-O9-H29 53°; C1-C2-C11-N12 -51°; N12-C13-N14-H31 -18°,0.024
5,C1-C2-C3-C4 60°; C6-C7-C8-O9 -145°; C7-C8-O9-H29 -172°; C1-C2-C11-N12 -50°; N12-C13-N14-H31 -154°,0.050

COC(=O)[C@@H]1[C@@H](CN[C@@H]2CN[C@@H]2OC)CCC[C@@H]1C(N)=O:

conformer,shape,ΔE (eV)
1,C1-O2-C3-O4 1°; O2-C3-C5-C6 -60°; C5-C6-C7-N8 -59°; C6-C7-N8-C9 -56°; C7-N8-C9-C10 -161°; C3 on C5 axial; C7 on C6 axial; C19 on C18 equatorial,0.000
2,C1-O2-C3-O4 9°; O2-C3-C5-C6 -141°; C5-C6-C7-N8 -168°; C6-C7-N8-C9 86°; C7-N8-C9-C10 -171°; C3 on C5 axial; C7 on C6 axial; C19 on C18 equatorial,0.222
3,C1-O2-C3-O4 -3°; O2-C3-C5-C6 -14°; C5-C6-C7-N8 44°; C6-C7-N8-C9 164°; C7-N8-C9-C10 -93°; C3 on C5 equatorial; C7 on C6 equatorial; C19 on C18 axial,0.235
4,C1-O2-C3-O4 -3°; O2-C3-C5-C6 132°; C5-C6-C7-N8 -175°; C6-C7-N8-C9 74°; C7-N8-C9-C10 -132°; C3 on C5 axial; C7 on C6 axial; C19 on C18 equatorial; hydrogen bond N8-H···O13 2.12 Å,0.241
5,C1-O2-C3-O4 -6°; O2-C3-C5-C6 54°; C5-C6-C7-N8 66°; C6-C7-N8-C9 -162°; C7-N8-C9-C10 175°; C3 on C5 axial; C7 on C6 axial; C19 on C18 equatorial,0.278

COC(=O)[C@@H]1[C@@H](CN[C@@H]2CN[C@@H]2OC)CCC[C@H]1C(N)=O:

conformer,shape,ΔE (eV)
1,C1-O2-C3-O4 6°; O2-C3-C5-C6 68°; C5-C6-C7-N8 -78°; C6-C7-N8-C9 172°; C7-N8-C9-C10 -78°; C3 on C5 equatorial; C7 on C6 equatorial; C19 on C18 equatorial; hydrogen bond N20-H···O4 2.23 Å,0.000
2,C1-O2-C3-O4 1°; O2-C3-C5-C6 -48°; C5-C6-C7-N8 -64°; C6-C7-N8-C9 159°; C7-N8-C9-C10 179°; C3 on C5 axial; C7 on C6 axial; C19 on C18 axial,0.048
3,C1-O2-C3-O4 3°; O2-C3-C5-C6 39°; C5-C6-C7-N8 58°; C6-C7-N8-C9 -174°; C7-N8-C9-C10 179°; hydrogen bond N20-H···O4 1.97 Å,0.093
4,C1-O2-C3-O4 -5°; O2-C3-C5-C6 -116°; C5-C6-C7-N8 -59°; C6-C7-N8-C9 -170°; C7-N8-C9-C10 -68°,0.126
5,C1-O2-C3-O4 1°; O2-C3-C5-C6 76°; C5-C6-C7-N8 43°; C6-C7-N8-C9 58°; C7-N8-C9-C10 170°; C3 on C5 equatorial; C7 on C6 equatorial; C19 on C18 equatorial; hydrogen bond N8-H···O4 2.27 Å,0.138

COC(=O)[C@@H]1[C@@H](CN[C@@H]2CN[C@H]2OC)CCC[C@H]1C(N)=O:

conformer,shape,ΔE (eV)
1,C1-O2-C3-O4 -1°; O2-C3-C5-C6 -96°; C5-C6-C7-N8 57°; C6-C7-N8-C9 153°; C7-N8-C9-C10 38°; C3 on C5 equatorial; C7 on C6 equatorial; C19 on C18 equatorial,0.000
2,C1-O2-C3-O4 0°; O2-C3-C5-C6 57°; C5-C6-C7-N8 -177°; C6-C7-N8-C9 172°; C7-N8-C9-C10 170°; C3 on C5 equatorial; C7 on C6 equatorial; C19 on C18 equatorial; hydrogen bond N20-H···O4 2.19 Å,0.061
3,C1-O2-C3-O4 0°; O2-C3-C5-C6 54°; C5-C6-C7-N8 65°; C6-C7-N8-C9 -161°; C7-N8-C9-C10 -178°; C3 on C5 equatorial; C7 on C6 equatorial; C19 on C18 equatorial; hydrogen bond N20-H···O4 2.19 Å,0.078
4,C1-O2-C3-O4 1°; O2-C3-C5-C6 -142°; C5-C6-C7-N8 -53°; C6-C7-N8-C9 -179°; C7-N8-C9-C10 172°; C3 on C5 equatorial; C7 on C6 equatorial; C19 on C18 equatorial,0.089
5,C1-O2-C3-O4 9°; O2-C3-C5-C6 -137°; C5-C6-C7-N8 -176°; C6-C7-N8-C9 172°; C7-N8-C9-C10 -77°; C3 on C5 equatorial; C7 on C6 equatorial; C19 on C18 equatorial,0.095

COC(=O)[C@@H]1[C@@H](CN[C@H]2CN[C@@H]2OC)CCC[C@@H]1C(N)=O:

conformer,shape,ΔE (eV)
1,C1-O2-C3-O4 -1°; O2-C3-C5-C6 -72°; C5-C6-C7-N8 -51°; C6-C7-N8-C9 -63°; C7-N8-C9-C10 -162°; C3 on C5 axial; C7 on C6 axial; C19 on C18 equatorial; hydrogen bond N20-H···O4 2.08 Å,0.000
2,C1-O2-C3-O4 1°; O2-C3-C5-C6 -55°; C5-C6-C7-N8 -60°; C6-C7-N8-C9 -171°; C7-N8-C9-C10 76°; C3 on C5 axial; C7 on C6 axial; C19 on C18 equatorial,0.064
3,C1-O2-C3-O4 -8°; O2-C3-C5-C6 -105°; C5-C6-C7-N8 -70°; C6-C7-N8-C9 -177°; C7-N8-C9-C10 -178°; C3 on C5 equatorial; C7 on C6 equatorial; C19 on C18 axial,0.080
4,C1-O2-C3-O4 -1°; O2-C3-C5-C6 29°; C5-C6-C7-N8 54°; C6-C7-N8-C9 167°; C7-N8-C9-C10 -178°; C3 on C5 equatorial; C7 on C6 equatorial; C19 on C18 axial,0.081
5,C1-O2-C3-O4 4°; O2-C3-C5-C6 171°; C5-C6-C7-N8 -162°; C6-C7-N8-C9 -174°; C7-N8-C9-C10 78°; C3 on C5 equatorial; C7 on C6 equatorial; C19 on C18 axial,0.099

OCC[C@H]1CC[C@H](c2ccco2)CC1:

conformer,shape,ΔE (eV)
1,H15-O1-C2-C3 -60°; O1-C2-C3-C4 -56°; C2-C3-C4-C5 176°; C6-C7-C8-C9 118°; C3 on C4 equatorial; C8 on C7 equatorial,0.000
2,H15-O1-C2-C3 -178°; O1-C2-C3-C4 -175°; C2-C3-C4-C5 173°; C6-C7-C8-C9 118°; C3 on C4 equatorial; C8 on C7 equatorial,0.014
3,H15-O1-C2-C3 -62°; O1-C2-C3-C4 -56°; C2-C3-C4-C5 175°; C6-C7-C8-C9 -65°; C3 on C4 equatorial; C8 on C7 equatorial,0.041
4,H15-O1-C2-C3 177°; O1-C2-C3-C4 78°; C2-C3-C4-C5 173°; C6-C7-C8-C9 120°; C3 on C4 equatorial; C8 on C7 equatorial,0.042
5,H15-O1-C2-C3 60°; O1-C2-C3-C4 76°; C2-C3-C4-C5 175°; C6-C7-C8-C9 119°; C3 on C4 equatorial; C8 on C7 equatorial,0.046